Bond dissociation enthalpy by substituent (calculated, isolated molecules, 298.15 K, machine-learned potential, ±0.02 eV):

substituent,molecule,product,bond dissociation enthalpy (eV)
cyano,CCC(O)CC#N,CC[CH]O + [CH2]C#N,3.532
formyl,CCC(O)CC=O,CC[CH]O + [CH2]C=O,3.564
methoxycarbonyl,CCC(O)CC(=O)OC,CC[CH]O + [CH2]C(=O)OC,3.693
carboxy,CCC(O)CC(=O)O,CC[CH]O + [CH2]C(=O)O,3.722
methylsulfonyl,CCC(O)CS(C)(=O)=O,CC[CH]O + [CH2]S(C)(=O)=O,3.994

substituent,molecule,product,bond dissociation enthalpy (eV)
isopropyl,CC(C)c1cc(C(N)=O)[nH]n1,CC(C)c1[c]c(C(N)=O)[nH]n1 + [H],5.179
H,NC(=O)c1ccn[nH]1,NC(=O)c1[c]cn[nH]1 + [H],5.202
acetoxy,CC(=O)Oc1cc(C(N)=O)[nH]n1,CC(=O)Oc1[c]c(C(N)=O)[nH]n1 + [H],5.221
methylthio,CSc1cc(C(N)=O)[nH]n1,CSc1[c]c(C(N)=O)[nH]n1 + [H],5.227
carboxymethyl,NC(=O)c1cc(CC(=O)O)n[nH]1,NC(=O)c1[c]c(CC(=O)O)n[nH]1 + [H],5.229

substituent,molecule,product,bond dissociation enthalpy (eV)
carboxy,O=C(O)c1ccc2cccc(C(F)(F)F)c2c1,O=C(O)c1ccc2c[c]cc(C(F)(F)F)c2c1 + [H],4.924
acetyl,CC(=O)c1ccc2cccc(C(F)(F)F)c2c1,CC(=O)c1ccc2c[c]cc(C(F)(F)F)c2c1 + [H],4.925
mercapto,FC(F)(F)c1cccc2ccc(S)cc12,FC(F)(F)c1c[c]cc2ccc(S)cc12 + [H],4.931
amino,Nc1ccc2cccc(C(F)(F)F)c2c1,Nc1ccc2c[c]cc(C(F)(F)F)c2c1 + [H],4.932
hydroxy,Oc1ccc2cccc(C(F)(F)F)c2c1,Oc1ccc2c[c]cc(C(F)(F)F)c2c1 + [H],4.933